## Geometry (calculated, isolated molecules, Å, at the energy minimum)

### CN(C)[C@H]1CCN[C@H]1NC(=O)[C@H]1CNCC[C@H]1O, C12H24N4O2

Rotational constants (GHz): 0.749, 0.229, 0.197

42
C12H24N4O2
C 0.716 0.040 2.555
C -3.242 1.886 -2.013
H -0.456 0.596 -0.337
C 2.921 -0.497 1.478
H -1.603 -1.901 -0.790
H 3.469 -0.457 0.529
N -0.212 -0.373 -0.477
H -0.299 0.399 2.381
H 2.734 -0.465 4.246
O 2.967 -1.807 2.009
C 1.477 -0.040 1.229
H 0.148 -1.086 -4.378
H -4.193 -0.168 -0.597
C -1.986 -0.156 -2.103
C 3.579 0.427 2.489
H -0.665 1.318 -2.976
H -3.594 2.672 -1.348
C 0.758 -0.951 0.256
C -1.080 0.346 -3.243
N -0.395 -1.778 -2.469
C 0.039 -0.704 -3.365
C 2.750 0.518 3.759
H 0.657 -0.968 2.985
N 1.405 0.987 3.422
H -2.620 2.339 -2.780
H 1.508 0.969 0.809
H 0.359 -2.364 -2.137
H -4.117 1.428 -2.499
H -2.758 -0.312 0.439
H -1.636 0.463 -4.171
H 0.869 1.115 4.270
H 4.574 0.042 2.714
H 0.996 -0.268 -3.063
H 3.683 1.422 2.053
O 1.021 -2.151 0.144
H -2.822 -0.737 -2.518
H 2.414 -2.343 1.423
N -2.478 0.914 -1.244
H -3.690 1.187 0.433
C -1.074 -1.146 -1.370
H 3.199 1.233 4.448
C -3.326 0.372 -0.190

### C[C@](CC(N)=O)(CC(F)(F)F)[C@H]1CCCCN1C#Cc1nc[nH]n1, C15H20F3N5O

Rotational constants (GHz): 0.345, 0.150, 0.128

44
C15H20F3N5O
C -0.895 1.275 0.555
C 0.669 -1.347 0.815
C 0.455 1.630 -0.110
H -1.970 2.231 -1.067
C -1.367 -2.492 1.101
H 5.797 -0.401 -0.877
O -0.287 1.988 -2.382
H 1.816 0.922 -3.074
H 1.242 1.037 0.349
H -0.791 -3.188 1.707
C -2.036 2.171 0.016
H -3.002 1.740 0.283
N 4.121 -2.440 0.858
H -2.317 -2.302 1.606
C 0.557 1.535 -1.622
H 0.058 0.780 2.434
C 3.250 -1.505 0.374
N 5.114 -0.941 -0.379
C 1.861 -1.484 0.644
F -2.515 3.691 1.782
C -1.553 -0.638 -1.133
H -3.316 -1.822 -0.797
C 5.274 -2.048 0.361
H 0.670 2.672 0.129
H -2.194 -3.940 -0.257
C -2.297 -1.974 -1.167
F -0.944 4.256 0.424
N 3.814 -0.572 -0.391
C -0.707 1.459 2.065
H -0.402 2.477 2.297
H -2.383 -2.327 -2.194
H -2.377 -0.211 0.785
C -1.388 -0.179 0.315
H 6.227 -2.525 0.510
H -2.086 0.108 -1.720
C -2.107 3.595 0.506
H 2.392 0.554 -1.476
N 1.688 0.952 -2.079
C -1.602 -3.025 -0.305
H -0.635 -3.282 -0.744
H -0.566 -0.755 -1.587
H -1.634 1.251 2.601
N -0.638 -1.212 1.068
F -2.996 4.284 -0.225

### CC[C@H]1C[C@H](Br)OC1=O, C6H9BrO2

Rotational constants (GHz): 1.882, 0.674, 0.555

18
C6H9BrO2
H -1.249 -1.609 -1.825
O 1.792 0.919 1.439
C -0.943 -1.120 0.261
H -0.671 1.554 0.352
H -2.700 -1.750 -0.835
C 0.171 1.161 -0.226
C -1.799 -1.162 -0.996
H 1.414 2.763 0.684
Br 2.895 1.690 -0.983
H 0.933 -0.786 -0.739
O 1.406 -1.196 2.079
C 1.453 1.734 0.352
H -1.505 -0.674 1.084
C 0.337 -0.327 0.055
C 1.212 -0.323 1.294
H 0.035 1.416 -1.271
H -0.676 -2.129 0.576
H -2.106 -0.161 -1.301

### CC(=O)NCOc1c(/C(CO)=N\O)oc(/C=N/O)c1NC(=O)CCl, C12H15ClN4O7

Rotational constants (GHz): 0.286, 0.173, 0.134

39
C12H15ClN4O7
O 0.280 -3.721 0.577
C -2.325 -1.049 -0.472
Cl -3.101 3.478 1.114
C 1.451 -3.224 1.233
H 2.415 1.835 -2.414
H -2.031 0.005 1.795
O 1.347 3.867 -2.931
O 3.959 -1.759 -0.903
H -2.417 -2.961 -1.489
H 4.742 -2.257 -1.147
C -1.450 4.138 1.192
H -3.225 -1.602 -2.312
H -1.357 4.885 0.409
C 1.238 1.040 -0.769
H -1.465 -1.701 -2.290
N 0.851 3.082 -1.892
C 0.301 0.954 0.225
C 1.562 2.025 -1.771
N -0.671 1.900 0.565
N 3.271 -2.672 -0.112
H 2.145 -4.035 1.445
N -1.879 -1.687 0.650
C -1.531 -0.958 1.824
H -1.321 4.613 2.158
C 0.525 -0.301 0.857
C -0.327 3.135 1.009
C 1.573 -0.906 0.201
H -1.433 -2.588 0.539
H -1.631 1.687 0.320
H 0.574 -4.210 -0.195
H -1.804 -1.507 2.719
O -2.664 0.124 -0.477
O 0.807 3.490 1.251
H 0.769 4.633 -2.912
C -2.369 -1.898 -1.713
C 2.177 -2.210 0.388
O 2.016 -0.068 -0.780
H 1.108 -2.782 2.162
O -0.106 -0.797 1.948

### C#CCNC(=O)[C@H](N)c1ccc(C#N)cc1, C12H11N3O

Rotational constants (GHz): 1.313, 0.223, 0.221

27
C12H11N3O
C -1.983 -1.648 -2.021
C -4.388 -1.217 -3.095
C 1.401 1.291 0.128
C -3.307 -1.422 -2.605
O -1.352 -1.824 0.718
C 2.625 -0.356 2.010
H -5.346 -1.047 -3.521
C -1.311 -0.748 0.148
C -0.890 0.521 0.900
N -1.574 -0.559 -1.162
N -1.381 1.719 0.228
C 1.244 -0.307 1.923
C 2.787 1.252 0.211
H 3.393 1.853 -0.451
H 0.926 1.918 -0.613
C 3.401 0.429 1.154
N 5.987 0.370 1.325
H -1.988 -2.545 -1.405
H -1.286 0.390 1.910
H -0.971 2.543 0.647
H -1.255 -1.792 -2.820
C 0.621 0.520 0.987
C 4.832 0.393 1.248
H -2.383 1.794 0.347
H 3.108 -0.994 2.735
H -1.546 0.389 -1.502
H 0.637 -0.921 2.574